Conformers (calculated, isolated molecules, atoms numbered as in the SMILES, hydrogens last, from a machine-learned potential, ±0.1 kcal/mol):

C#C[C@H]1CC[C@@H]1CC(=O)O

conformer,shape,relative energy (kcal/mol)
1,C5-C6-C7-C8 70°; C6-C7-C8-O9 3°; C7-C8-O10-H20 -180°,0.00
2,C5-C6-C7-C8 -53°; C6-C7-C8-O9 -5°; C7-C8-O10-H20 179°,0.49
3,C5-C6-C7-C8 66°; C6-C7-C8-O9 -108°; C7-C8-O10-H20 -178°,0.66
4,C5-C6-C7-C8 -168°; C6-C7-C8-O9 111°; C7-C8-O10-H20 177°,0.84
5,C5-C6-C7-C8 176°; C6-C7-C8-O9 -33°; C7-C8-O10-H20 178°,1.23

C#C[C@H]1CC[C@@H]1CC=C

conformer,shape,relative energy (kcal/mol)
1,C5-C6-C7-C8 70°; C6-C7-C8-C9 -115°,0.00
2,C5-C6-C7-C8 68°; C6-C7-C8-C9 118°,0.25
3,C5-C6-C7-C8 -170°; C6-C7-C8-C9 118°,0.26
4,C5-C6-C7-C8 -173°; C6-C7-C8-C9 -122°,0.29
5,C5-C6-C7-C8 72°; C6-C7-C8-C9 3°,0.47

C#C[C@H]1CC[C@H]1CO

conformer,shape,relative energy (kcal/mol)
1,C5-C6-C7-O8 47°; C6-C7-O8-H18 76°,0.00
2,C5-C6-C7-O8 167°; C6-C7-O8-H18 -73°,0.59
3,C5-C6-C7-O8 -71°; C6-C7-O8-H18 -179°,1.76
4,C5-C6-C7-O8 180°; C6-C7-O8-H18 -167°,1.91

C#C[C@H]1CC[C@H]1F

conformer,shape,relative energy (kcal/mol)
1,differs in other angles,0.00
2,differs in other angles,1.08